Calculated enthalpies of isomers (isolated molecules, 298.15 K):

C9H15N7OSSi (±0.3 kcal/mol)

isomer	enthalpy above the lowest of these (kcal/mol)
C[Si](C)(C)c1ncnn1/C=N\[C@@H](CO)c1nnsn1	4.4
C[Si](C)(C)c1ncnn1/C=N/[C@@H](CO)c1nnsn1	0.0

C12H21N (±0.2 kcal/mol)

isomer	enthalpy above the lowest of these (kcal/mol)
C1CC[C@@]23CCN[C@@H]2CCC[C@H]3C1	2.4
C1CC[C@@]23CCN[C@H]2CCC[C@H]3C1	2.3
C1CC[C@@]23CCN[C@@H]2CCC[C@@H]3C1	0.0
C1CC[C@@]23CCN[C@H]2CCC[C@@H]3C1	18.4

C7H15N3 (±0.2 kcal/mol)

isomer	enthalpy above the lowest of these (kcal/mol)
C=C[C@H]1C[C@](NC)(NN)C1	0.0
C=C[C@H]1C[C@@](NC)(NN)C1	1.5

C8H19N2P (±0.5 kcal/mol)

isomer	enthalpy above the lowest of these (kcal/mol)
CCN1CCN(C)[C@@H]1P(C)C	1.3
CN(C)CN(C)/C=C/P(C)C	8.7
CP(C)[C@@H]1CCCC[C@H]1NN	0.0
CN[C@@H]1CC[C@H]1[C@@H](N)P(C)C	5.6

C9H13FO2 (±0.5 kcal/mol)

isomer	enthalpy above the lowest of these (kcal/mol)
O=C1OC[C@@H](C2CCC2)[C@@H]1CF	9.0
COC(=O)[C@@H]1CCC=C[C@H]1CF	0.0
C=C[C@@H](F)C[C@H](C=C)OC(C)=O	16.6
C=C[C@@H](CF)C[C@H](C=C)C(=O)O	12.5

C12H10N2O3 (±0.7 kcal/mol)

isomer	enthalpy above the lowest of these (kcal/mol)
O=[N+]([O-])c1ccc([C@@H]2N[C@@H]2c2ccco2)cc1	114.5
N=C(Cc1ccco1)c1ccc([N+](=O)[O-])cc1	96.6
O=[N+]([O-])c1ccc(N2C[C@@H]2c2ccco2)cc1	118.1
N#Cc1ccc([C@@H]2C(=O)OC[C@H]2C(N)=O)cc1	0.0